**Reaction enthalpies from bond strengths, computed (isolated molecules, 298.15 K, bond dissociation enthalpies in kJ/mol, ±2 kJ/mol)**

CC(C)N1CC(C(N)=O)CC1=O + CCl -> CC(C)(C)N1CC(C(N)=O)CC1=O + Cl: ΔH -33.2 kJ/mol
  broken: C-H in CC(C)N1CC(C(N)=O)CC1=O 397.3, C-Cl in CCl 349.7
  formed: C-C in CC(C)(C)N1CC(C(N)=O)CC1=O 349.1, H-Cl in Cl 431.1

CC(=O)Oc1nc([N+](=O)[O-])c[nH]1 + [H][H] -> CC=O + O=[N+]([O-])c1c[nH]c(O)n1: ΔH 5.8 kJ/mol
  broken: C-O in CC(=O)Oc1nc([N+](=O)[O-])c[nH]1 287.4, H-H in [H][H] 435.4
  formed: C-H in CC=O 372.9, O-H in O=[N+]([O-])c1c[nH]c(O)n1 344.1

CCCC=NCC + N -> CCCN + C=NCC: ΔH 60.9 kJ/mol
  broken: C-C in CCCC=NCC 374.9, N-H in N 448.6
  formed: C-N in CCCN 357.3, C-H in C=NCC 405.3

COCCCCCC(N)=O + ClCl -> COCCCCCCl + NC(=O)Cl: ΔH -100.9 kJ/mol
  broken: C-C in COCCCCCC(N)=O 367.0, Cl-Cl in ClCl 242.0
  formed: C-Cl in COCCCCCCl 356.7, C-Cl in NC(=O)Cl 353.2

NC(=O)c1cccc2cc(C(=O)O)[nH]c12 + Br -> O=C(O)c1cc2cccc(Br)c2[nH]1 + NC=O: ΔH 62.5 kJ/mol
  broken: C-C in NC(=O)c1cccc2cc(C(=O)O)[nH]c12 441.9, Br-H in Br 364.7
  formed: C-Br in O=C(O)c1cc2cccc(Br)c2[nH]1 351.5, C-H in NC=O 392.6